# Calculated reaction thermochemistry (gas phase, 298.15 K, machine-learned potential, ±0.03 eV)

reaction                                                  type                                reaction enthalpy (eV)  Gibbs energy of reaction (eV)
CC(C)OC(=O)CC(N)=O + O -> CC(C)OC(=O)CC(=O)O + N          hydrolysis of the C(=O)-N bond      0.145                   0.148
CC(C)OC(=O)CC(N)=O + C -> CCC(=O)OC(C)C + NC=O            exchange of groups with methane     0.377                   0.249
CC(C)OC(=O)CC(N)=O + C -> CC + CCOC(=O)CC(N)=O            exchange of groups with methane     0.286                   0.228
CC(C)OC(=O)CC(N)=O + O -> CC(C)O + NC(=O)CC(=O)O          hydrolysis of the C(=O)-O bond      0.224                   0.143
CC(C)OC(=O)CC(N)=O + ClCl -> CC(C)OC(=O)C(Cl)C(N)=O + Cl  chlorination of a saturated carbon  -0.973                  -0.962
CC(C)OC(=O)CC(N)=O + ClCl -> CC(CCl)OC(=O)CC(N)=O + Cl    chlorination of a saturated carbon  -1.157                  -1.139